Calculated positions (Å), molecules relaxed and distorted. Atoms in the order of the SMILES, hydrogens last

**C[S@](=O)CC(=O)/C=C/C#N**

0.22 eV higher:
{"atoms": ["C", "S", "O", "C", "C", "O", "C", "C", "C", "N", "H", "H", "H", "H", "H", "H", "H"],
 "positions": [[-1.17, 0.56, 2.08], [0.58, 0.75, 1.74], [0.75, 1.83, 0.75], [0.84, -0.88, 0.9], [-0.24, -1.22, -0.11], [-1.12, -1.99, 0.24], [-0.16, -0.66, -1.5], [0.63, 0.35, -1.84], [0.58, 0.83, -3.19], [0.56, 1.23, -4.29], [-1.68, 0.62, 1.18], [-1.43, 1.44, 2.7], [-1.29, -0.32, 2.66], [0.8, -1.59, 1.68], [1.85, -0.78, 0.46], [-0.84, -1.22, -2.19], [1.21, 0.88, -1.15]]}

Relaxed:
{"atoms": ["C", "S", "O", "C", "C", "O", "C", "C", "C", "N", "H", "H", "H", "H", "H", "H", "H"],
 "positions": [[-1.14, 0.58, 2.1], [0.61, 0.75, 1.75], [0.75, 1.84, 0.76], [0.85, -0.84, 0.89], [-0.21, -1.21, -0.11], [-1.13, -1.93, 0.22], [-0.16, -0.69, -1.5], [0.6, 0.35, -1.87], [0.58, 0.84, -3.21], [0.57, 1.24, -4.3], [-1.7, 0.6, 1.17], [-1.41, 1.44, 2.71], [-1.32, -0.34, 2.64], [0.87, -1.6, 1.67], [1.84, -0.74, 0.44], [-0.82, -1.18, -2.19], [1.22, 0.89, -1.16]]}

**CS(=O)(=O)N(C(=O)O)C(=O)O**

1.70 eV higher:
{"atoms": ["C", "S", "O", "O", "N", "C", "O", "O", "C", "O", "O", "H", "H", "H", "H", "H"],
 "positions": [[0.79, -1.94, 0.74], [0.98, -0.61, -0.52], [0.4, -1.25, -1.65], [2.22, -0.03, -0.61], [-0.24, 0.56, -0.02], [-1.33, 0.99, -0.97], [-1.99, 1.92, -0.59], [-1.49, 0.25, -2.0], [0.22, 1.17, 1.06], [1.06, 0.82, 1.83], [-0.53, 2.39, 1.45], [1.44, -2.82, 0.42], [1.16, -1.49, 1.57], [-0.22, -2.09, 0.86], [-0.83, -0.38, -2.24], [-1.24, 2.48, 0.71]]}

Relaxed:
{"atoms": ["C", "S", "O", "O", "N", "C", "O", "O", "C", "O", "O", "H", "H", "H", "H", "H"],
 "positions": [[0.8, -1.86, 0.73], [0.92, -0.65, -0.54], [0.38, -1.26, -1.73], [2.22, -0.08, -0.59], [-0.21, 0.56, -0.11], [-1.31, 0.98, -0.92], [-1.99, 1.92, -0.59], [-1.56, 0.31, -2.01], [0.12, 1.24, 1.13], [0.99, 0.79, 1.83], [-0.57, 2.31, 1.41], [1.4, -2.69, 0.36], [1.2, -1.44, 1.65], [-0.24, -2.15, 0.82], [-0.91, -0.41, -2.15], [-1.26, 2.43, 0.71]]}

**O[C@H](Cl)Cc1cccs1**

7.78 eV higher:
{"atoms": ["O", "C", "Cl", "C", "C", "C", "C", "C", "S", "H", "H", "H", "H", "H", "H", "H"],
 "positions": [[-0.39, 1.93, 1.48], [0.4, 1.04, 2.0], [2.02, 1.56, 1.63], [0.19, -0.32, 1.47], [0.07, -0.53, -0.06], [-1.07, -0.37, -0.91], [-0.99, -0.41, -2.08], [0.56, -0.72, -2.44], [1.38, -0.67, -1.04], [-0.65, 1.71, 0.25], [0.37, 1.1, 2.79], [1.04, -0.92, 1.85], [-0.76, -0.61, 1.87], [-2.08, -0.16, -0.46], [-1.72, -0.47, -2.85], [1.14, -1.18, -3.47]]}

Relaxed:
{"atoms": ["O", "C", "Cl", "C", "C", "C", "C", "C", "S", "H", "H", "H", "H", "H", "H", "H"],
 "positions": [[-0.43, 1.92, 1.37], [0.45, 1.01, 1.89], [2.17, 1.46, 1.5], [0.19, -0.42, 1.44], [0.09, -0.56, -0.05], [-1.05, -0.43, -0.8], [-0.82, -0.58, -2.2], [0.5, -0.83, -2.47], [1.45, -0.86, -1.05], [-0.49, 1.75, 0.42], [0.39, 1.09, 2.98], [0.97, -1.07, 1.84], [-0.76, -0.72, 1.88], [-2.03, -0.26, -0.37], [-1.58, -0.52, -2.95], [0.96, -0.99, -3.43]]}

**O=[N+]([O-])[C@@H]1C=C[C@H](Oc2ccccc2)C=C1**

Relaxed:
{"atoms": ["O", "N", "O", "C", "C", "C", "C", "O", "C", "C", "C", "C", "C", "C", "C", "C", "H", "H", "H", "H", "H", "H", "H", "H", "H", "H", "H"],
 "positions": [[-3.04, -3.75, -2.55], [-1.96, -3.44, -2.06], [-0.87, -3.77, -2.48], [-2.03, -2.55, -0.83], [-2.58, -1.23, -1.26], [-2.03, -0.08, -0.86], [-0.86, 0.01, 0.05], [0.04, 0.95, -0.54], [0.98, 1.54, 0.26], [1.83, 2.44, -0.39], [2.81, 3.1, 0.32], [2.97, 2.87, 1.69], [2.13, 1.98, 2.33], [1.13, 1.3, 1.62], [-0.18, -1.32, 0.25], [-0.7, -2.47, -0.16], [-2.76, -3.07, -0.2], [-3.45, -1.25, -1.89], [-2.45, 0.87, -1.19], [-1.2, 0.4, 1.01], [1.69, 2.6, -1.45], [3.46, 3.8, -0.19], [3.74, 3.39, 2.25], [2.24, 1.79, 3.39], [0.5, 0.6, 2.15], [0.78, -1.3, 0.74], [-0.17, -3.4, -0.01]]}

0.39 eV higher:
{"atoms": ["O", "N", "O", "C", "C", "C", "C", "O", "C", "C", "C", "C", "C", "C", "C", "C", "H", "H", "H", "H", "H", "H", "H", "H", "H", "H", "H"],
 "positions": [[-3.04, -3.74, -2.55], [-1.94, -3.43, -2.07], [-0.89, -3.78, -2.46], [-2.05, -2.52, -0.86], [-2.59, -1.22, -1.24], [-2.02, -0.09, -0.87], [-0.86, 0.0, 0.06], [0.0, 0.93, -0.54], [0.97, 1.56, 0.26], [1.83, 2.45, -0.4], [2.86, 3.1, 0.33], [2.97, 2.89, 1.69], [2.14, 1.98, 2.35], [1.14, 1.32, 1.65], [-0.16, -1.31, 0.22], [-0.67, -2.47, -0.19], [-2.78, -3.09, -0.22], [-3.48, -1.28, -1.89], [-2.46, 0.85, -1.16], [-1.2, 0.43, 1.03], [1.67, 2.61, -1.47], [3.45, 3.79, -0.2], [3.74, 3.4, 2.23], [2.23, 1.82, 3.37], [0.5, 0.58, 2.1], [0.78, -1.32, 0.74], [-0.12, -3.39, 0.0]]}

**OC[C@H]1C[C@H]1/C=C/c1ccccc1**

0.44 eV higher:
{"atoms": ["O", "C", "C", "C", "C", "C", "C", "C", "C", "C", "C", "C", "C", "H", "H", "H", "H", "H", "H", "H", "H", "H", "H", "H", "H", "H", "H"],
 "positions": [[2.9, 1.4, -0.94], [1.96, 2.31, -1.49], [1.19, 3.04, -0.43], [-0.25, 3.39, -0.65], [0.1, 2.31, 0.34], [-0.21, 0.9, 0.03], [-0.42, -0.03, 0.97], [-0.71, -1.45, 0.75], [-0.86, -2.01, -0.53], [-1.12, -3.36, -0.69], [-1.26, -4.19, 0.42], [-1.12, -3.65, 1.69], [-0.85, -2.29, 1.85], [2.48, 0.88, -0.42], [1.27, 1.79, -2.17], [2.54, 3.01, -2.09], [1.78, 3.73, 0.16], [-0.62, 4.33, -0.27], [-0.69, 3.07, -1.59], [0.02, 2.57, 1.38], [-0.26, 0.62, -1.02], [-0.37, 0.27, 2.01], [-0.76, -1.38, -1.41], [-1.23, -3.77, -1.69], [-1.47, -5.24, 0.29], [-1.22, -4.28, 2.56], [-0.75, -1.88, 2.85]]}

Relaxed:
{"atoms": ["O", "C", "C", "C", "C", "C", "C", "C", "C", "C", "C", "C", "C", "H", "H", "H", "H", "H", "H", "H", "H", "H", "H", "H", "H", "H", "H"],
 "positions": [[2.9, 1.4, -0.94], [1.96, 2.31, -1.49], [1.19, 3.04, -0.43], [-0.25, 3.39, -0.65], [0.1, 2.31, 0.34], [-0.21, 0.9, 0.03], [-0.42, -0.03, 0.97], [-0.71, -1.45, 0.75], [-0.86, -2.01, -0.53], [-1.12, -3.36, -0.69], [-1.26, -4.19, 0.42], [-1.12, -3.65, 1.69], [-0.85, -2.29, 1.85], [2.42, 0.81, -0.35], [1.27, 1.79, -2.17], [2.54, 3.01, -2.09], [1.78, 3.73, 0.16], [-0.62, 4.33, -0.27], [-0.69, 3.07, -1.59], [0.02, 2.57, 1.38], [-0.26, 0.62, -1.02], [-0.37, 0.27, 2.01], [-0.76, -1.38, -1.41], [-1.23, -3.77, -1.69], [-1.47, -5.24, 0.29], [-1.22, -4.28, 2.56], [-0.75, -1.88, 2.85]]}

**COC(=O)/C=N\C(=O)Cc1ccc([N+](=O)[O-])cc1**

0.60 eV higher:
{"atoms": ["C", "O", "C", "O", "C", "N", "C", "O", "C", "C", "C", "C", "C", "N", "O", "O", "C", "C", "H", "H", "H", "H", "H", "H", "H", "H", "H", "H"],
 "positions": [[3.71, 0.64, 1.8], [2.91, -0.53, 1.57], [1.6, -0.33, 1.66], [1.07, 0.72, 1.9], [0.84, -1.6, 1.41], [-0.39, -1.73, 1.67], [-1.15, -0.73, 2.31], [-1.2, -0.67, 3.52], [-2.04, 0.1, 1.41], [-1.64, 0.16, -0.03], [-0.87, 1.23, -0.5], [-0.47, 1.28, -1.83], [-0.89, 0.16, -2.77], [-0.42, 0.31, -4.09], [0.25, 1.26, -4.44], [-0.77, -0.61, -4.81], [-1.62, -0.81, -2.25], [-2.01, -0.85, -0.92], [3.48, 1.39, 1.05], [4.74, 0.3, 1.71], [3.51, 1.03, 2.79], [1.39, -2.43, 0.97], [-2.07, 1.09, 1.86], [-3.04, -0.33, 1.5], [-0.57, 2.01, 0.18], [0.13, 2.1, -2.21], [-1.9, -1.58, -2.95], [-2.61, -1.68, -0.57]]}

Relaxed:
{"atoms": ["C", "O", "C", "O", "C", "N", "C", "O", "C", "C", "C", "C", "C", "N", "O", "O", "C", "C", "H", "H", "H", "H", "H", "H", "H", "H", "H", "H"],
 "positions": [[3.71, 0.64, 1.8], [2.91, -0.53, 1.57], [1.6, -0.33, 1.66], [1.07, 0.72, 1.9], [0.84, -1.6, 1.41], [-0.39, -1.73, 1.67], [-1.15, -0.73, 2.31], [-1.2, -0.67, 3.52], [-2.04, 0.1, 1.41], [-1.64, 0.16, -0.03], [-0.87, 1.23, -0.5], [-0.47, 1.28, -1.83], [-0.85, 0.26, -2.68], [-0.42, 0.31, -4.09], [0.25, 1.26, -4.44], [-0.77, -0.61, -4.81], [-1.62, -0.81, -2.25], [-2.01, -0.85, -0.92], [3.48, 1.39, 1.05], [4.74, 0.3, 1.71], [3.51, 1.03, 2.79], [1.39, -2.43, 0.97], [-2.07, 1.09, 1.86], [-3.04, -0.33, 1.5], [-0.57, 2.01, 0.18], [0.13, 2.1, -2.21], [-1.9, -1.58, -2.95], [-2.61, -1.68, -0.57]]}